Computed conformers (gas phase, atoms numbered as in the SMILES, hydrogens last, ±0.1 kcal/mol)

C[Si](C)(C)c1[nH]c(/N=N/c2cnccn2)nc1/N=N\c1ccsc1:

conformer	shape	relative energy (kcal/mol)
1	C1-Si2-C5-N6 -121°; N6-C7-N8-N9 2°; N8-N9-C10-C11 -9°; N16-C17-N18-N19 30°; N18-N19-C20-C21 48°	0.00
2	C1-Si2-C5-N6 -114°; N6-C7-N8-N9 -2°; N8-N9-C10-C11 9°; N16-C17-N18-N19 -31°; N18-N19-C20-C21 132°	0.55

C[Si](C)(C)c1[nH]c(/N=N\c2cnccn2)nc1/N=N\c1ccsc1:

conformer	shape	relative energy (kcal/mol)
1	C1-Si2-C5-N6 -118°; N6-C7-N8-N9 -166°; N8-N9-C10-C11 -116°; N16-C17-N18-N19 33°; N18-N19-C20-C21 51°	0.00
2	C1-Si2-C5-N6 -3°; N6-C7-N8-N9 -164°; N8-N9-C10-C11 -125°; N16-C17-N18-N19 26°; N18-N19-C20-C21 -121°	0.24

C[Si](C)(C)c1[nH]c(S(C)(=O)=O)c2cc(/C=N/O)cc(O)c12:

conformer	shape	relative energy (kcal/mol)
1	C1-Si2-C5-N6 118°; N6-C7-S8-C9 99°; C13-C14-C15-N16 179°; C15-N16-O17-H37 -180°; C18-C19-O20-H39 0°	0.00
2	C1-Si2-C5-N6 0°; N6-C7-S8-C9 102°; C13-C14-C15-N16 3°; C15-N16-O17-H37 179°; C18-C19-O20-H39 -1°	2.33

C[Si](C)(C)c1[nH]c(S(C)(=O)=O)c2cc(/C=N\O)cc(O)c12:

conformer	shape	relative energy (kcal/mol)
1	C1-Si2-C5-N6 0°; N6-C7-S8-C9 -98°; C13-C14-C15-N16 -177°; C15-N16-O17-H37 -180°; C18-C19-O20-H39 1°	0.00
2	C1-Si2-C5-N6 0°; N6-C7-S8-C9 103°; C13-C14-C15-N16 4°; C15-N16-O17-H37 -179°; C18-C19-O20-H39 -1°	0.69

C[Si](C)(C)c1[nH]cnc1Nc1cccc2c[nH]nc12:

conformer	shape	relative energy (kcal/mol)
1	C1-Si2-C5-N6 -84°; N8-C9-N10-C11 114°; C9-N10-C11-C12 10°	0.00
2	C1-Si2-C5-N6 0°; N8-C9-N10-C11 0°; C9-N10-C11-C12 0°	0.07
3	C1-Si2-C5-N6 150°; N8-C9-N10-C11 -3°; C9-N10-C11-C12 2°	0.22
4	C1-Si2-C5-N6 -120°; N8-C9-N10-C11 -84°; C9-N10-C11-C12 -18°	0.23
5	C1-Si2-C5-N6 -70°; N8-C9-N10-C11 -92°; C9-N10-C11-C12 -17°	0.86

C[Si](C)(C)c1[nH]ncc1NN:

conformer	shape	relative energy (kcal/mol)
1	C1-Si2-C5-N6 10°; C8-C9-N10-N11 146°; C9-N10-N11-H24 -83°	0.00
2	C1-Si2-C5-N6 -125°; C8-C9-N10-N11 25°; C9-N10-N11-H24 32°	0.03
3	C1-Si2-C5-N6 -134°; C8-C9-N10-N11 -120°; C9-N10-N11-H24 -92°	0.34
4	C1-Si2-C5-N6 -164°; C8-C9-N10-N11 -26°; C9-N10-N11-H24 -86°	2.09